Reaction thermochemistry (computed, isolated molecules, 298.15 K, machine-learned potential, ±4 kJ/mol):

| reaction | ΔH (kJ/mol) |
| --- | --- |
| CC(=O)Nc1cccc(S(=O)(=O)NCN(C)C)c1 + ClCl (chlorine) -> CN(C)CNS(=O)(=O)c1cccc(NC(=O)CCl)c1 + Cl (hydrogen chloride) | -112.3 |
| CC(=O)Nc1cccc(S(=O)(=O)NCN(C)C)c1 + ClCl (chlorine) -> CC(=O)Nc1cc(Cl)cc(S(=O)(=O)NCN(C)C)c1 + Cl (hydrogen chloride) | -117.7 |
| CC(=O)Nc1cccc(S(=O)(=O)NCN(C)C)c1 + O (water) -> CC(=O)O (acetic acid) + CN(C)CNS(=O)(=O)c1cccc(N)c1 | 2.9 |
| CC(=O)Nc1cccc(S(=O)(=O)NCN(C)C)c1 + C (methane) -> CC (ethane) + CN(C)CNS(=O)(=O)c1cccc(NC=O)c1 | 38.8 |
| CC(=O)Nc1cccc(S(=O)(=O)NCO)c1 + O[N+](=O)[O-] (nitric acid) -> CC(=O)Nc1ccc([N+](=O)[O-])c(S(=O)(=O)NCO)c1 + O (water) | -98.5 |
| CC(=O)Nc1cccc(S(=O)(=O)NCO)c1 + ClCl (chlorine) -> O=C(CCl)Nc1cccc(S(=O)(=O)NCO)c1 + Cl (hydrogen chloride) | -111.3 |
| CC(=O)Nc1cccc(S(=O)(=O)NCO)c1 -> CC(=O)Nc1cccc(S(=O)(=O)NC=O)c1 + [H][H] (hydrogen) | 46.6 |
| CC(=O)Nc1cccc(S(=O)(=O)NCO)c1 + ClCl (chlorine) -> CC(=O)Nc1cccc(S(=O)(=O)NC(O)Cl)c1 + Cl (hydrogen chloride) | -121.1 |
| CC(=O)Nc1cccc(S(=O)(=O)NCS)c1 + ClCl (chlorine) -> O=C(CCl)Nc1cccc(S(=O)(=O)NCS)c1 + Cl (hydrogen chloride) | -111.4 |
| CC(=O)Nc1cccc(S(=O)(=O)NCS)c1 + O (water) -> CC(=O)O (acetic acid) + Nc1cccc(S(=O)(=O)NCS)c1 | 2.8 |
| CC(=O)Nc1cccc(S(=O)(=O)NCS)c1 + ClCl (chlorine) -> CC(=O)Nc1ccc(Cl)c(S(=O)(=O)NCS)c1 + Cl (hydrogen chloride) | -107.8 |
| CC(=O)Nc1cccc(S(=O)(=O)NCS)c1 + ClCl (chlorine) -> CC(=O)Nc1cccc(S(=O)(=O)NCS)c1Cl + Cl (hydrogen chloride) | -112.3 |
| CC(=O)Nc1cccc(S(=O)(=O)NC[N+](=O)[O-])c1 + C (methane) -> CC (ethane) + O=CNc1cccc(S(=O)(=O)NC[N+](=O)[O-])c1 | 38.8 |
| CC(=O)Nc1cccc(S(=O)(=O)NC[N+](=O)[O-])c1 + ClCl (chlorine) -> CC(=O)Nc1cc(S(=O)(=O)NC[N+](=O)[O-])ccc1Cl + Cl (hydrogen chloride) | -114.5 |
| CC(=O)Nc1cccc(S(=O)(=O)NC[N+](=O)[O-])c1 + O (water) -> CC(=O)O (acetic acid) + Nc1cccc(S(=O)(=O)NC[N+](=O)[O-])c1 | 1.3 |
| CC(=O)Nc1cccc(S(=O)(=O)NC[N+](=O)[O-])c1 + O[N+](=O)[O-] (nitric acid) -> CC(=O)Nc1cc(S(=O)(=O)NC[N+](=O)[O-])ccc1[N+](=O)[O-] + O (water) | -116.5 |
| CC(=O)OCNS(=O)(=O)c1cccc(C#N)c1 + ClCl (chlorine) -> N#Cc1cccc(S(=O)(=O)NCOC(=O)CCl)c1 + Cl (hydrogen chloride) | -85.6 |
| CC(=O)OCNS(=O)(=O)c1cccc(C#N)c1 + O[N+](=O)[O-] (nitric acid) -> CC(=O)OCNS(=O)(=O)c1cccc(C#N)c1[N+](=O)[O-] + O (water) | -67.3 |
| CC(=O)OCNS(=O)(=O)c1cccc(C#N)c1 + ClCl (chlorine) -> CC(=O)OC(Cl)NS(=O)(=O)c1cccc(C#N)c1 + Cl (hydrogen chloride) | -103.1 |
| CC(=O)OCNS(=O)(=O)c1cccc(C#N)c1 + ClCl (chlorine) -> CC(=O)OCNS(=O)(=O)c1cc(Cl)cc(C#N)c1 + Cl (hydrogen chloride) | -101.1 |
| CC(=O)OCNS(=O)(=O)c1cccc(C(=O)O)c1 + ClCl (chlorine) -> CC(=O)OC(Cl)NS(=O)(=O)c1cccc(C(=O)O)c1 + Cl (hydrogen chloride) | -117.0 |
| CC(=O)OCNS(=O)(=O)c1cccc(C(=O)O)c1 + O[N+](=O)[O-] (nitric acid) -> CC(=O)OCNS(=O)(=O)c1cccc(C(=O)O)c1[N+](=O)[O-] + O (water) | -64.1 |
| CC(=O)OCNS(=O)(=O)c1cccc(C(=O)O)c1 + CN (methylamine) -> CNC(=O)c1cccc(S(=O)(=O)NCOC(C)=O)c1 + O (water) | -41.1 |
| CC(=O)OCNS(=O)(=O)c1cccc(C(=O)O)c1 + CO (methanol) -> COC(=O)c1cccc(S(=O)(=O)NCOC(C)=O)c1 + O (water) | -34.6 |
| CC(=O)OCNS(=O)(=O)c1cccc(C(C)=O)c1 + NO (hydroxylamine) -> CC(=O)OCNS(=O)(=O)c1cccc(C(C)=NO)c1 + O (water) | -44.9 |
| CC(=O)OCNS(=O)(=O)c1cccc(C(C)=O)c1 + ClCl (chlorine) -> CC(=O)OCNS(=O)(=O)c1cccc(C(=O)CCl)c1 + Cl (hydrogen chloride) | -89.7 |
| CC(=O)OCNS(=O)(=O)c1cccc(C(C)=O)c1 + O[N+](=O)[O-] (nitric acid) -> CC(=O)OCNS(=O)(=O)c1cc(C(C)=O)cc([N+](=O)[O-])c1 + O (water) | -99.4 |
| CC(=O)OCNS(=O)(=O)c1cccc(C(C)=O)c1 + ClCl (chlorine) -> CC(=O)c1cccc(S(=O)(=O)NCOC(=O)CCl)c1 + Cl (hydrogen chloride) | -89.3 |
| CC(=O)OCNS(=O)(=O)c1cccc(C(C)C)c1 + C (methane) -> CC (ethane) + CC(C)c1cccc(S(=O)(=O)NCOC=O)c1 | 57.9 |
| CC(=O)OCNS(=O)(=O)c1cccc(C(C)C)c1 + ClCl (chlorine) -> CC(=O)OCNS(=O)(=O)c1cccc(C(C)C)c1Cl + Cl (hydrogen chloride) | -82.5 |
| CC(=O)OCNS(=O)(=O)c1cccc(C(C)C)c1 + ClCl (chlorine) -> CC(=O)OCNS(=O)(=O)c1cccc(C(C)CCl)c1 + Cl (hydrogen chloride) | -109.0 |
| CC(=O)OCNS(=O)(=O)c1cccc(C(C)C)c1 + C (methane) -> CC (ethane) + CCc1cccc(S(=O)(=O)NCOC(C)=O)c1 | 16.8 |